## Electron affinities of radicals, calculated (isolated molecules, 298.15 K, ±0.5 kcal/mol)

| radical | anion | electron affinity (kcal/mol) |
| --- | --- | --- |
| [C]#CCNC(=O)OCCC | [C-]#CCNC(=O)OCCC | 76.7 |
| C#CC[N]C(=O)OCCC | C#CC[N-]C(=O)OCCC | 67.3 |